# Reaction energies (calculated, isolated molecules, 298.15 K, from a machine-learned potential, ±0.7 kcal/mol)

reaction	type	ΔH (kcal/mol)	Gibbs energy of reaction (kcal/mol)
CCNC(=O)C(N)C(=O)O + C ⇌ CCNC(C)=O + NCC(=O)O	exchange of groups with methane	9.3	4.7
CCNC(=O)C(N)C(=O)O + ClCl ⇌ CC(Cl)NC(=O)C(N)C(=O)O + Cl	chlorination of a saturated carbon	-30.5	-29.6
CCNC(=O)C(N)C(=O)O ⇌ CCNC(=O)CN + O=C=O	loss of carbon dioxide	-1.8	-13.6
CCNC(=O)C(N)C(=O)O + CN ⇌ CCNC(=O)C(N)C(=O)NC + O	condensation of the acid with methylamine	-9.0	-8.5
CCNC(=O)C(N)C(=O)O + CO ⇌ CCNC(=O)C(N)C(=O)OC + O	esterification with methanol	-0.5	-0.1
CCNC(=O)C(N)C(=O)O + ClCl ⇌ NC(C(=O)O)C(=O)NCCCl + Cl	chlorination of a saturated carbon	-28.1	-27.3
CCNC(=O)C(N)C(=O)O + O ⇌ CCN + NC(C(=O)O)C(=O)O	hydrolysis of the C(=O)-N bond	11.6	10.6
CCNC(=O)C(N)C(=O)OC + ClCl ⇌ CCNC(=O)C(N)(Cl)C(=O)OC + Cl	chlorination of a saturated carbon	-30.0	-29.1
CCNC(=O)C(N)C(=O)OC + C ⇌ CCNC(=O)C(C)N + COC=O	exchange of groups with methane	7.1	4.8
CCNC(=O)C(N)C(=O)OC + O ⇌ CCN + COC(=O)C(N)C(=O)O	hydrolysis of the C(=O)-N bond	9.5	8.4
CCNC(=O)C(N)C(=O)OC + ClCl ⇌ COC(=O)C(N)C(=O)NC(C)Cl + Cl	chlorination of a saturated carbon	-31.6	-30.7
CCNC(=O)C(N)C(=O)OC + C ⇌ CC + CNC(=O)C(N)C(=O)OC	exchange of groups with methane	4.7	3.2
CCNC(=O)C(N)C(=O)OC + O ⇌ CCNC(=O)C(N)C(=O)O + CO	hydrolysis of the C(=O)-O bond	0.5	0.1
CCNC(=O)C(N)C(C)=O + C ⇌ CC(C)=O + CCNC(=O)CN	exchange of groups with methane	6.3	3.4
CCNC(=O)C(N)C(C)=O + CN ⇌ CCNC(=O)C(N)C(C)=NC + O	imine formation with methylamine	-0.8	0.4
CCNC(=O)C(N)C(C)=O + [H][H] ⇌ CCNC(=O)C(N)C(C)O	hydrogenation of the C=O bond	-13.7	-4.4
CCNC(=O)C(N)C(C)=O + O ⇌ CC(=O)C(N)C(=O)O + CCN	hydrolysis of the C(=O)-N bond	9.1	7.9
CCNC(=O)C(N)C(C)=O + ClCl ⇌ CCNC(=O)C(N)C(=O)CCl + Cl	chlorination of a saturated carbon	-24.9	-24.0
CCNC(=O)C(N)C(C)=O + CO ⇌ CCNC(=O)C(N)C(C)(O)OC	addition of methanol to the carbonyl group	-12.2	2.1
CCNC(=O)C(N)C(C)=O + NO ⇌ CCNC(=O)C(N)C(C)=NO + O	oxime formation	-8.8	-7.0
CCNC(=O)C(N)C(C)=O + O ⇌ CCNC(=O)C(N)C(C)(O)O	hydration of the carbonyl group	-5.9	6.1
CCNC(=O)C(N)C(N)=O + ClCl ⇌ CCNC(=O)C(N)(Cl)C(N)=O + Cl	chlorination of a saturated carbon	-27.5	-26.9
CCNC(=O)C(N)C(N)=O + ClCl ⇌ NC(=O)C(N)C(=O)NCCCl + Cl	chlorination of a saturated carbon	-28.7	-27.9
CCNC(=O)C(N)C(N)=O + O ⇌ CCN + NC(=O)C(N)C(=O)O	hydrolysis of the C(=O)-N bond	9.7	8.7
CCNC(=O)C(N)C(N)=O + C ⇌ CCNC(C)=O + NCC(N)=O	exchange of groups with methane	10.3	6.2
CCNC(=O)C(N)C(N)=O + O ⇌ CCNC(=O)C(N)C(=O)O + N	hydrolysis of the C(=O)-N bond	3.1	3.3